Computed tautomeric equilibria (isolated molecules, 298.15 K, ±1.7 kJ/mol):

tautomer A	tautomer B	ΔH (A to B) (kJ/mol)	ΔG (A to B) (kJ/mol)	B at equilibrium (%)
C=CC(OC(O)=CCCO)c1ccc(Cl)cc1	C=CC(OC(=O)CCCO)c1ccc(Cl)cc1	-93.0	-93.9	>99
[O-][NH+](O)c1ccc(O)o1	O=C1CCC([N+](=O)[O-])O1	-205.2	-200.8	>99
O=C1CCC(=[N+]([O-])O)O1	O=C1CCC([N+](=O)[O-])O1	-67.8	-64.5	>99
O=[N+]([O-])C1CC=C(O)O1	O=C1CCC([N+](=O)[O-])O1	-97.5	-96.7	>99
O=C1CC=C([NH+]([O-])O)O1	O=C1CCC([N+](=O)[O-])O1	-159.7	-157.5	>99